Geometry, computed (gas phase, Å, at the energy minimum)

**C#C[C@H]1C[C@@H](OC(C)=O)CCC1=O, C10H12O3**

25
C#C[C@H]1C[C@@H](OC(C)=O)CCC1=O C10H12O3
C 3.8464 -0.4783 2.2763
C 2.9930 -0.0477 1.5441
C 1.9424 0.4344 0.6581
C 0.8365 -0.6207 0.4661
C -0.2464 -0.1010 -0.4576
O -1.2297 -1.1453 -0.5566
C -2.0188 -1.1085 -1.6502
C -3.0057 -2.2359 -1.6332
O -1.9247 -0.2725 -2.5115
C -0.8746 1.1701 0.0828
C 0.1949 2.2494 0.2645
C 1.3203 1.7488 1.1400
O 1.6818 2.3204 2.1382
H 4.6015 -0.8414 2.9277
H 2.3776 0.6490 -0.3248
H 0.4007 -0.8636 1.4369
H 1.2720 -1.5331 0.0624
H 0.1553 0.0844 -1.4557
H -2.4801 -3.1844 -1.5499
H -3.5960 -2.2104 -2.5416
H -3.6524 -2.1390 -0.7636
H -1.6490 1.5189 -0.5976
H -1.3418 0.9443 1.0441
H -0.2148 3.1505 0.7134
H 0.6116 2.5115 -0.7123

Rotational constants (GHz): 1.695, 0.422, 0.361

**C#C[C@H]1C[C@H](S(C)(=O)=O)CCC1=O, C9H12O3S**

25
C#C[C@H]1C[C@H](S(C)(=O)=O)CCC1=O C9H12O3S
C 1.9749 0.0507 -2.6877
C 1.7611 -0.5192 -1.6470
C 1.4611 -1.1980 -0.3866
C 0.8884 -0.2138 0.6517
C -0.4749 0.2979 0.2027
S -1.1651 1.4528 1.3798
C -0.0843 2.8496 1.3107
O -2.4420 1.8708 0.8772
O -1.0635 0.8735 2.6891
C -1.4652 -0.8545 0.0355
C -0.9397 -1.8639 -0.9917
C 0.4490 -2.3242 -0.6275
O 0.7564 -3.4826 -0.4866
H 2.1841 0.5386 -3.6074
H 2.3671 -1.6628 0.0005
H 1.5988 0.6011 0.7874
H 0.7761 -0.7252 1.6085
H -0.3891 0.8549 -0.7342
H -0.0428 3.2214 0.2907
H -0.5389 3.5923 1.9622
H 0.8993 2.5793 1.6818
H -2.4342 -0.4712 -0.2770
H -1.6001 -1.3456 1.0015
H -0.8890 -1.3873 -1.9738
H -1.5873 -2.7343 -1.0595

Rotational constants (GHz): 1.244, 0.478, 0.420

**C#C[C@H]1C[C@@H](S(C)(=O)=O)CCC1=O, C9H12O3S**

25
C#C[C@H]1C[C@@H](S(C)(=O)=O)CCC1=O C9H12O3S
C 0.8128 3.8041 -1.3165
C 0.6045 2.8648 -0.5925
C 0.3373 1.7056 0.2477
C -0.0626 0.4798 -0.5996
C -0.3494 -0.7192 0.2949
S -0.7936 -2.1711 -0.6530
C -2.2843 -1.7231 -1.4900
O 0.2240 -2.3880 -1.6407
O -1.1192 -3.2068 0.2845
C 0.8687 -1.0792 1.1438
C 1.2835 0.1172 2.0034
C 1.5185 1.3443 1.1535
O 2.5457 1.9742 1.1754
H 1.0092 4.6388 -1.9423
H -0.4983 1.9367 0.9183
H -0.9301 0.7496 -1.2004
H 0.7494 0.2331 -1.2851
H -1.2106 -0.5273 0.9420
H -3.0267 -1.4085 -0.7617
H -2.0813 -0.9486 -2.2227
H -2.6122 -2.6332 -1.9875
H 1.6882 -1.3572 0.4780
H 0.6479 -1.9395 1.7723
H 0.4860 0.3453 2.7166
H 2.1926 -0.0919 2.5616

Rotational constants (GHz): 1.320, 0.444, 0.368

**C#C[C@H]1C[C@H]([N+](=O)[O-])CCC1=O, C8H9NO3**

21
C#C[C@H]1C[C@H]([N+](=O)[O-])CCC1=O C8H9NO3
C 2.1650 2.1644 -0.7463
C 1.1746 1.8516 -0.1350
C -0.0198 1.4311 0.5976
C -1.0284 0.7267 -0.3280
C -0.4477 -0.5874 -0.8257
N -1.4420 -1.2482 -1.7354
O -2.5451 -1.4943 -1.2713
O -1.0826 -1.5034 -2.8739
C -0.1306 -1.5304 0.3258
C 0.8764 -0.8743 1.2761
C 0.3760 0.4758 1.7301
O 0.2505 0.7867 2.8888
H 3.0348 2.4586 -1.2800
H -0.4874 2.2989 1.0605
H -1.2732 1.3789 -1.1655
H -1.9436 0.5209 0.2272
H 0.4264 -0.4172 -1.4495
H 0.2740 -2.4667 -0.0571
H -1.0571 -1.7567 0.8548
H 1.0554 -1.4921 2.1520
H 1.8246 -0.7229 0.7549

Rotational constants (GHz): 1.509, 0.678, 0.566